Computed reaction enthalpies from bond strengths (isolated molecules, 298.15 K, bond dissociation enthalpies in kJ/mol, from a machine-learned potential, ±2 kJ/mol)

N#Cc1cocc1C#N + chlorine, ClCl -> hydrogen chloride, Cl + N#Cc1coc(Cl)c1C#N: ΔH -103.1 kJ/mol
  broken: H-C in N#Cc1cocc1C#N 511.7, Cl-Cl in chlorine, ClCl 242.0
  formed: H-Cl in hydrogen chloride, Cl 431.1, C-Cl in N#Cc1coc(Cl)c1C#N 425.7

Nc1ccncc1C(F)(F)F + water, O -> Oc1ccncc1C(F)(F)F + ammonia, N: ΔH 28.6 kJ/mol
  broken: C-N in Nc1ccncc1C(F)(F)F 453.5, O-H in water, O 496.4
  formed: C-O in Oc1ccncc1C(F)(F)F 472.7, N-H in ammonia, N 448.6